Calculated reaction energies (gas phase, 298.15 K, ±2 to 5 kJ/mol)

| reaction | ΔH (kJ/mol) | ΔG (kJ/mol) |
| --- | --- | --- |
| CC=CC[N+](=O)[O-] + C (methane) → C=CC[N+](=O)[O-] + CC (ethane) | 24.7 | 22.0 |
| CC=CC[N+](=O)[O-] + C=CC=C (1,3-butadiene) → CC1CC=CCC1C[N+](=O)[O-] | -166.2 | -100.0 |
| CC=CC[N+](=O)[O-] + O (water) → CC(O)CC[N+](=O)[O-] | -49.9 | -1.3 |
| CC=CC[N+](=O)[O-] + Cl (hydrogen chloride) → CCC(Cl)C[N+](=O)[O-] | -59.1 | -12.6 |
| CC=CC[N+](=O)[O-] + C (methane) → CC=CC + C[N+](=O)[O-] (nitromethane) | 15.3 | 7.1 |
| CC=CC[N+](=O)[O-] + [H][H] (hydrogen) → CCCC[N+](=O)[O-] | -122.1 | -84.6 |
| CC=CC[N+](=O)[O-] + O (water) → CCC(O)C[N+](=O)[O-] | -48.9 | 1.3 |
| CC=CC[N+](=O)[O-] + Cl (hydrogen chloride) → CC(Cl)CC[N+](=O)[O-] | -69.2 | -21.5 |
| NC(=O)N(N)C1CN(C(N)B(O)O)C(F)O1 + O (water) → N (ammonia) + NC(B(O)O)N1CC(N(N)C(=O)O)OC1F | 38.3 | 37.1 |
| NC(=O)N(N)C1CN(C(N)B(O)O)C(F)O1 + O (water) → NC(=O)O + NNC1CN(C(N)B(O)O)C(F)O1 | 17.6 | 9.2 |
| NC(=O)N(N)C1CN(C(N)B(O)O)C(F)O1 + ClCl (chlorine) → NC(=O)N(N)C1CN(C(N)(Cl)B(O)O)C(F)O1 + Cl (hydrogen chloride) | -144.6 | -141.9 |
| NC(=O)N(N)C1CN(C(N)B(O)O)C(F)O1 + ClCl (chlorine) → NC(=O)N(N)C1(Cl)CN(C(N)B(O)O)C(F)O1 + Cl (hydrogen chloride) | -125.3 | -121.5 |
| NCC(N)C(=O)NCC(N)=O + ClCl (chlorine) → NCC(N)(Cl)C(=O)NCC(N)=O + Cl (hydrogen chloride) | -143.3 | -138.6 |
| NCC(N)C(=O)NCC(N)=O + ClCl (chlorine) → NC(=O)CNC(=O)C(N)C(N)Cl + Cl (hydrogen chloride) | -142.9 | -138.3 |
| NCC(N)C(=O)NCC(N)=O + C (methane) → CC(=O)NCC(N)=O + NCCN | 36.3 | 22.5 |
| NCC(N)C(=O)NCC(N)=O + O (water) → NCC(N)=O + NCC(N)C(=O)O | 31.7 | 24.2 |
| NCC(N)C(=O)NCC(N)=O + O (water) → N (ammonia) + NCC(N)C(=O)NCC(=O)O | 8.5 | 11.3 |
| NCC(N)C(=O)NCC(N)=O + C (methane) → CC(N)C(=O)NCC(N)=O + CN (methylamine) | 26.8 | 17.0 |
| N#CC1CC(=O)NC1=O + ClCl (chlorine) → N#CC1(Cl)CC(=O)NC1=O + Cl (hydrogen chloride) | -90.0 | -87.0 |
| N#CC1CC(=O)NC1=O + O (water) → NC(=O)C1CC(=O)NC1=O | -107.1 | -57.9 |
| N#CC1CC(=O)NC1=O + ClCl (chlorine) → N#CC1C(=O)NC(=O)C1Cl + Cl (hydrogen chloride) | -94.7 | -91.7 |
| N#CC1CC(=O)NC1=O + C (methane) → C#N (hydrogen cyanide) + CC1CC(=O)NC1=O | 9.8 | 8.2 |
| CC(C)COC(=O)NCC#N + O (water) → CC(C)COC(=O)NCC(N)=O | -93.8 | -44.5 |
| CC(C)COC(=O)NCC#N + O (water) → CC(C)CO + N#CCNC(=O)O | 20.5 | 12.5 |
| CC(C)COC(=O)NCC#N + C (methane) → C#N (hydrogen cyanide) + CCNC(=O)OCC(C)C | 20.5 | 17.9 |
| CC(C)COC(=O)NCC#N + C (methane) → CC (ethane) + CCCOC(=O)NCC#N | 19.2 | 13.8 |
| CC(C)COC(=O)NCC#N + ClCl (chlorine) → CC(CCl)COC(=O)NCC#N + Cl (hydrogen chloride) | -118.8 | -113.3 |
| CC(C)COC(=O)NCC#N + O (water) → CC(C)COC(=O)O + N#CCN | 23.8 | 17.9 |
| CC(C)COC(=O)NCC#N + ClCl (chlorine) → CC(C)(Cl)COC(=O)NCC#N + Cl (hydrogen chloride) | -134.2 | -129.2 |
| CC(C)(C)c1cccnc1C(F)(F)F + ClCl (chlorine) → CC(C)(C)c1cc(Cl)cnc1C(F)(F)F + Cl (hydrogen chloride) | -119.5 | -117.2 |
| CC(C)(C)c1cccnc1C(F)(F)F + ClCl (chlorine) → CC(C)(CCl)c1cccnc1C(F)(F)F + Cl (hydrogen chloride) | -119.8 | -116.5 |
| CC(C)(C)c1cccnc1C(F)(F)F + ClCl (chlorine) → CC(C)(C)c1c(Cl)ccnc1C(F)(F)F + Cl (hydrogen chloride) | -84.9 | -81.4 |
| CC(C)(C)c1cccnc1C(F)(F)F + O[N+](=O)[O-] (nitric acid) → CC(C)(C)c1ccc([N+](=O)[O-])nc1C(F)(F)F + O (water) | -115.6 | -109.5 |
| CC(C)(C)c1cccnc1C(F)(F)F + O[N+](=O)[O-] (nitric acid) → CC(C)(C)c1c([N+](=O)[O-])ccnc1C(F)(F)F + O (water) | -78.2 | -70.0 |
| CC(C)(C)c1cccnc1C(F)(F)F + C (methane) → CC(C)C (isobutane) + Cc1cccnc1C(F)(F)F | -20.3 | -32.6 |
| C=CCC(=O)NC[N+](=O)[O-] + 3 [H][H] (hydrogen) → C=CCC(=O)NCN + 2 O (water) | -444.0 | -429.7 |
| C=CCC(=O)NC[N+](=O)[O-] + O (water) → C=CCC(=O)O + NC[N+](=O)[O-] | 20.6 | 12.8 |
| C=CCC(=O)NC[N+](=O)[O-] + BrBr (bromine) → O=C(CC(Br)CBr)NC[N+](=O)[O-] | -120.0 | -70.2 |
| C=CCC(=O)NC[N+](=O)[O-] + Br (hydrogen bromide) → CC(Br)CC(=O)NC[N+](=O)[O-] | -78.8 | -30.0 |
| C=CCC(=O)NC[N+](=O)[O-] + ClCl (chlorine) → C=CCC(=O)NC(Cl)[N+](=O)[O-] + Cl (hydrogen chloride) | -98.9 | -96.6 |
| C=CCC(=O)NC[N+](=O)[O-] + Cl (hydrogen chloride) → CC(Cl)CC(=O)NC[N+](=O)[O-] | -73.8 | -25.1 |
| C=CCC(=O)NC[N+](=O)[O-] + O (water) → CC(O)CC(=O)NC[N+](=O)[O-] | -62.7 | -13.3 |
| C=CCC(=O)NC[N+](=O)[O-] + [H][H] (hydrogen) → CCCC(=O)NC[N+](=O)[O-] | -127.2 | -90.4 |
| CCCC=CCO + O (water) → CCCC(O)CCO | -48.7 | 1.5 |
| CCCC=CCO + C (methane) → CC (ethane) + CCC=CCO | 11.7 | 8.5 |
| CCCC=CCO + BrBr (bromine) → CCCC(Br)C(Br)CO | -129.7 | -77.2 |
| CCCC=CCO + Cl (hydrogen chloride) → CCCC(Cl)CCO | -67.1 | -21.2 |
| CCCC=CCO + C (methane) → CC=CCO + CCC (propane) | 10.6 | 4.9 |
| CCCC=CCO + [H][H] (hydrogen) → CCCCCCO | -117.4 | -81.0 |
| CCCC=CCO + Br (hydrogen bromide) → CCCC(Br)CCO | -75.7 | -28.6 |
| CCCC=CCO + Br (hydrogen bromide) → CCCCC(Br)CO | -77.1 | -29.2 |
| C=CN1CSC2(S(N)(=O)=O)CCNC(Sc3ccccc3)CC12 + O (water) → CC(O)N1CSC2(S(N)(=O)=O)CCNC(Sc3ccccc3)CC12 | -36.8 | 12.9 |
| C=CN1CSC2(S(N)(=O)=O)CCNC(Sc3ccccc3)CC12 + O[N+](=O)[O-] (nitric acid) → C=CN1CSC2(S(N)(=O)=O)CCNC(Sc3ccc([N+](=O)[O-])cc3)CC12 + O (water) | -120.3 | -110.9 |
| C=CN1CSC2(S(N)(=O)=O)CCNC(Sc3ccccc3)CC12 + ClCl (chlorine) → C=CN1C(Cl)SC2(S(N)(=O)=O)CCNC(Sc3ccccc3)CC12 + Cl (hydrogen chloride) | -128.3 | -121.4 |
| C=CN1CSC2(S(N)(=O)=O)CCNC(Sc3ccccc3)CC12 + ClCl (chlorine) → C=CN1CSC2(S(N)(=O)=O)CCNC(Sc3cccc(Cl)c3)CC12 + Cl (hydrogen chloride) | -124.0 | -119.1 |
| C=CN1CSC2(S(N)(=O)=O)CCNC(Sc3ccccc3)CC12 + O[N+](=O)[O-] (nitric acid) → C=CN1CSC2(S(N)(=O)=O)CCNC(Sc3ccccc3[N+](=O)[O-])CC12 + O (water) | -97.6 | -88.5 |
| C=CN1CSC2(S(N)(=O)=O)CCNC(Sc3ccccc3)CC12 + O (water) → NS(=O)(=O)C12CCNC(Sc3ccccc3)CC1N(CCO)CS2 | -0.1 | 46.4 |
| C=CN1CSC2(S(N)(=O)=O)CCNC(Sc3ccccc3)CC12 + [H][H] (hydrogen) → CCN1CSC2(S(N)(=O)=O)CCNC(Sc3ccccc3)CC12 | -106.2 | -68.1 |
| C=CN1CSC2(S(N)(=O)=O)CCNC(Sc3ccccc3)CC12 + OO (hydrogen peroxide) → C=CN1CS(=O)C2(S(N)(=O)=O)CCNC(Sc3ccccc3)CC12 + O (water) | -206.1 | -196.3 |
| CS(=O)(=O)c1cncc([N+](=O)[O-])c1 + 3 [H][H] (hydrogen) → CS(=O)(=O)c1cncc(N)c1 + 2 O (water) | -479.0 | -465.7 |
| CS(=O)(=O)c1cncc([N+](=O)[O-])c1 + O[N+](=O)[O-] (nitric acid) → CS(=O)(=O)c1cnc([N+](=O)[O-])c([N+](=O)[O-])c1 + O (water) | -74.5 | -68.6 |
| CS(=O)(=O)c1cncc([N+](=O)[O-])c1 + O[N+](=O)[O-] (nitric acid) → CS(=O)(=O)c1cc([N+](=O)[O-])cnc1[N+](=O)[O-] + O (water) | -88.4 | -81.9 |
| CS(=O)(=O)c1cncc([N+](=O)[O-])c1 + ClCl (chlorine) → O=[N+]([O-])c1cncc(S(=O)(=O)CCl)c1 + Cl (hydrogen chloride) | -95.0 | -91.9 |
| CS(=O)(=O)c1cncc([N+](=O)[O-])c1 + ClCl (chlorine) → CS(=O)(=O)c1cnc(Cl)c([N+](=O)[O-])c1 + Cl (hydrogen chloride) | -99.7 | -97.8 |
| CS(=O)(=O)c1cncc([N+](=O)[O-])c1 + ClCl (chlorine) → CS(=O)(=O)c1cc([N+](=O)[O-])cnc1Cl + Cl (hydrogen chloride) | -112.4 | -109.2 |
| NC(=O)COCC(N)=O + ClCl (chlorine) → NC(=O)COC(Cl)C(N)=O + Cl (hydrogen chloride) | -132.2 | -125.8 |
| NC(=O)COCC(N)=O + C (methane) → CCOCC(N)=O + NC=O (formamide) | 27.2 | 15.8 |
| NC(=O)COCC(N)=O + C (methane) → CC(N)=O (acetamide) + COCC(N)=O | 16.4 | 0.7 |
| NC(=O)COCC(N)=O + O (water) → N (ammonia) + NC(=O)COCC(=O)O | 11.0 | 13.7 |
| Clc1ccnnn1 + O[N+](=O)[O-] (nitric acid) → O=[N+]([O-])c1cc(Cl)nnn1 + O (water) | -91.6 | -86.4 |
| Clc1ccnnn1 + ClCl (chlorine) → Clc1cc(Cl)nnn1 + Cl (hydrogen chloride) | -118.0 | -114.3 |
| Clc1ccnnn1 + ClCl (chlorine) → Clc1cnnnc1Cl + Cl (hydrogen chloride) | -108.8 | -106.6 |
| Clc1ccnnn1 + O[N+](=O)[O-] (nitric acid) → O=[N+]([O-])c1cnnnc1Cl + O (water) | -74.4 | -69.4 |